**Electron affinities of radicals (computed, isolated molecules, 298.15 K, ±2 kJ/mol)**

radical,anion,electron affinity (kJ/mol)
[CH2]C(=O)Oc1nc(C(N)=O)c[nH]1,[CH2-]C(=O)Oc1nc(C(N)=O)c[nH]1,274.7
CC(=O)Oc1nc(C([NH])=O)c[nH]1,CC(=O)Oc1nc(C([NH-])=O)c[nH]1,270.4
CC(=O)OC1=NC(C(N)=O)=C[N]1,CC(=O)Oc1nc(C(N)=O)c[n-]1,333.3
[O]P(=O)(O)Oc1ccco1,O=P([O-])(O)Oc1ccco1,372.3
C=CCCC([NH])CC,C=CCCC([NH-])CC,102.1